# Enthalpies of isomers (computed, gas phase, 298.15 K)

## C10H15N (±0.5 kcal/mol)

{"isomer": "C=C(C)[C@@H]1CC[C@H](C#N)CC1", "enthalpy_above_the_lowest_of_these_kcal_per_mol": 0.0}
{"isomer": "C=C[C@@H]1CC[C@@H](CC#N)CC1", "enthalpy_above_the_lowest_of_these_kcal_per_mol": 1.7}
{"isomer": "CC(C)[C@H]1C[C@@H]1/C=C/CC#N", "enthalpy_above_the_lowest_of_these_kcal_per_mol": 25.2}

## C11H13F2NO3S (±0.3 kcal/mol)

{"isomer": "C#C[C@]1(SC)[C@H](C(F)F)OCN1C(=O)CC(C)=O", "enthalpy_above_the_lowest_of_these_kcal_per_mol": 0.0}
{"isomer": "C#C[C@]1(SC)[C@@H](C(F)F)OCN1C(=O)CC(C)=O", "enthalpy_above_the_lowest_of_these_kcal_per_mol": 0.6}

## C14H18 (±0.2 kcal/mol)

{"isomer": "c1ccc([C@H]2CC[C@@H]2C2CCC2)cc1", "enthalpy_above_the_lowest_of_these_kcal_per_mol": 0.0}
{"isomer": "c1ccc([C@H]2CC[C@H]2C2CCC2)cc1", "enthalpy_above_the_lowest_of_these_kcal_per_mol": 0.9}

## C8H11NO3 (±0.2 kcal/mol)

{"isomer": "NC(=O)/C=C\\[C@H]1C[C@H]1CC(=O)O", "enthalpy_above_the_lowest_of_these_kcal_per_mol": 0.0}
{"isomer": "NC(=O)/C=C\\[C@H]1C[C@@H]1CC(=O)O", "enthalpy_above_the_lowest_of_these_kcal_per_mol": 0.1}
{"isomer": "NC(=O)/C=C/[C@H]1C[C@H]1CC(=O)O", "enthalpy_above_the_lowest_of_these_kcal_per_mol": 0.3}
{"isomer": "NC(=O)/C=C/[C@H]1C[C@@H]1CC(=O)O", "enthalpy_above_the_lowest_of_these_kcal_per_mol": 0.7}

## C13H22 (±0.2 kcal/mol)

{"isomer": "CC(C)[C@H]1C=CCC[C@@H]1C1CCC1", "enthalpy_above_the_lowest_of_these_kcal_per_mol": 0.0}
{"isomer": "CC(C)[C@H]1C=CCC[C@H]1C1CCC1", "enthalpy_above_the_lowest_of_these_kcal_per_mol": 1.6}

## C15H16FN3O (±0.3 kcal/mol)

{"isomer": "C#CCO[C@H]1C[C@]2(CF)[C@H](C#Cc3cn[nH]n3)CC[C@H]12", "enthalpy_above_the_lowest_of_these_kcal_per_mol": 0.0}
{"isomer": "C#CCO[C@H]1C[C@]2(CF)[C@H]1CC[C@H]2C#Cc1cn[nH]n1", "enthalpy_above_the_lowest_of_these_kcal_per_mol": 1.4}
{"isomer": "C#CCO[C@H]1C[C@]2(CF)[C@@H](C#Cc3cn[nH]n3)CC[C@H]12", "enthalpy_above_the_lowest_of_these_kcal_per_mol": 2.0}
{"isomer": "C#CCO[C@H]1C[C@@]2(CF)[C@H](C#Cc3cn[nH]n3)CC[C@H]12", "enthalpy_above_the_lowest_of_these_kcal_per_mol": 26.0}

## C8H15NO3 (±0.5 kcal/mol)

{"isomer": "O=C(O)[C@]1(CO)CCCCCN1", "enthalpy_above_the_lowest_of_these_kcal_per_mol": 0.0}
{"isomer": "CCO[C@H]1CN[C@@H](C(=O)OC)C1", "enthalpy_above_the_lowest_of_these_kcal_per_mol": 19.5}
{"isomer": "CO[C@H]1CCN[C@](C=O)(CO)C1", "enthalpy_above_the_lowest_of_these_kcal_per_mol": 29.6}
{"isomer": "C[C@H]1COCCCO[C@H]1/C=N/O", "enthalpy_above_the_lowest_of_these_kcal_per_mol": 70.2}
{"isomer": "CCO[C@H]1C[C@@H]([N+](=O)[O-])C[C@H]1C", "enthalpy_above_the_lowest_of_these_kcal_per_mol": 72.2}

## C6H10N2O5S2 (±0.2 kcal/mol)

{"isomer": "O=C(O)[C@H]1O[C@@H]1S(=O)(=O)N[C@@H]1CCNS1", "enthalpy_above_the_lowest_of_these_kcal_per_mol": 0.0}
{"isomer": "O=C(O)[C@H]1O[C@@H]1S(=O)(=O)N[C@H]1CCNS1", "enthalpy_above_the_lowest_of_these_kcal_per_mol": 0.6}
{"isomer": "O=C(O)[C@H]1O[C@H]1S(=O)(=O)N[C@H]1CCNS1", "enthalpy_above_the_lowest_of_these_kcal_per_mol": 1.5}
{"isomer": "O=C(O)[C@H]1O[C@H]1S(=O)(=O)N[C@@H]1CCNS1", "enthalpy_above_the_lowest_of_these_kcal_per_mol": 1.8}